Reaction thermochemistry, computed (isolated molecules, 298.15 K, machine-learned potential, ±0.8 kcal/mol)

| reaction | reaction enthalpy (kcal/mol) |
| --- | --- |
| FC(F)(F)C1CCN(C(F)(F)F)C1 + C (methane) = CC1CCN(C(F)(F)F)C1 + FC(F)F (fluoroform) | 8.3 |
| FC(F)(F)C1CCN(C(F)(F)F)C1 + ClCl (chlorine) = FC(F)(F)N1CCC(Cl)(C(F)(F)F)C1 + Cl (hydrogen chloride) | -26.2 |
| FC(F)(F)C1CCN(C(F)(F)F)C1 + ClCl (chlorine) = FC(F)(F)C1CCN(C(F)(F)F)C1Cl + Cl (hydrogen chloride) | -29.8 |